Tautomers (computed, gas phase, 298.15 K, from a machine-learned potential, ±0.016 eV)

tautomer A: tautomer B; ΔH (A to B) (eV); ΔG (A to B) (eV)
NCNc1c[nH]nn1: NCNc1cnn[nH]1; 0.006; 0.017
NCNc1c[nH]nn1: NCNc1cn[nH]n1; -0.190; -0.191
NCNc1c[nH]nn1: NCN=c1cn[nH][nH]1; 0.803; 0.827
C#CC(Cc1ccco1)N=O: C#CC(Cc1ccco1)=NO; -0.766; -0.740
O=C(CC1CC1)c1cccc(Br)c1: OC(=CC1CC1)c1cccc(Br)c1; 0.362; 0.372